Conformers (computed, gas phase, atoms numbered as in the SMILES, hydrogens last, from a machine-learned potential, ±0.1 kcal/mol)

CCc1cccc(Cc2cccc([C@@H](/C=N\O)CO)c2)c1:

| conformer | shape | ΔE (kcal/mol) |
| --- | --- | --- |
| 1 | C1-C2-C3-C4 -77°; C6-C7-C8-C9 105°; C7-C8-C9-C10 166°; C12-C13-C14-C15 135°; C13-C14-C15-N16 91°; hydrogen bond O19-H···O17 2.17 Å | 0.00 |
| 2 | C1-C2-C3-C4 89°; C6-C7-C8-C9 121°; C7-C8-C9-C10 132°; C12-C13-C14-C15 122°; C13-C14-C15-N16 -157° | 0.03 |
| 3 | C1-C2-C3-C4 -85°; C6-C7-C8-C9 -116°; C7-C8-C9-C10 68°; C12-C13-C14-C15 -46°; C13-C14-C15-N16 -156° | 1.19 |
| 4 | C1-C2-C3-C4 2°; C6-C7-C8-C9 73°; C7-C8-C9-C10 28°; C12-C13-C14-C15 156°; C13-C14-C15-N16 -75° | 1.58 |
| 5 | C1-C2-C3-C4 86°; C6-C7-C8-C9 -78°; C7-C8-C9-C10 -81°; C12-C13-C14-C15 121°; C13-C14-C15-N16 -153° | 2.29 |

c1ccc2c(c1)CCCCO2:

| conformer | shape | ΔE (kcal/mol) |
| --- | --- | --- |
| 1 | differs in other angles | 0.00 |
| 2 | differs in other angles | 1.78 |